Tautomers (calculated, isolated molecules, 298.15 K, ±2 kJ/mol)

tautomer A: tautomer B, ΔH (A to B) (kJ/mol), ΔG (A to B) (kJ/mol)
- C=CC(N)OC(=O)CC(F)F: C=CC(N)OC(O)=CC(F)F, 103, 102